Reaction thermochemistry, computed (gas phase, 298.15 K, ±0.03 eV):

| reaction | reaction enthalpy (eV) | ΔG (eV) | log10 K |
| --- | --- | --- | --- |
| CS(=O)(=O)c1cccc2cc(Cl)[nH]c12 + chlorine (ClCl) ⇌ O=S(=O)(CCl)c1cccc2cc(Cl)[nH]c12 + hydrogen chloride (Cl) | -1.016 | -0.981 | 16.6 |
| CS(=O)(=O)c1cccc2cc(Cl)[nH]c12 + chlorine (ClCl) ⇌ CS(=O)(=O)c1ccc(Cl)c2cc(Cl)[nH]c12 + hydrogen chloride (Cl) | -1.278 | -1.258 | 21.3 |
| CC(C)C1CN(Br)CCO1 + methane (C) ⇌ CC1CN(Br)CCO1 + propane (CCC) | 0.139 | 0.060 | -1.0 |
| CC(C)C1CN(Br)CCO1 + chlorine (ClCl) ⇌ CC(C)C1CN(Br)C(Cl)CO1 + hydrogen chloride (Cl) | -1.291 | -1.264 | 21.4 |
| CCNC(=O)c1cccc(C(C)=O)c1 + water (O) ⇌ CCNC(=O)c1cccc(C(C)(O)O)c1 | -0.127 | 0.387 | -6.5 |
| CCNC(=O)c1cccc(C(C)=O)c1 + methane (C) ⇌ CC(=O)c1cccc(C)c1 + CCNC=O | 0.374 | 0.231 | -3.9 |
| O=Cc1nc(F)c[nH]1 + methane (C) ⇌ formaldehyde (C=O) + Cc1nc(F)c[nH]1 | 0.525 | 0.431 | -7.3 |
| O=Cc1nc(F)c[nH]1 + hydroxylamine (NO) ⇌ ON=Cc1nc(F)c[nH]1 + water (O) | -0.609 | -0.537 | 9.1 |